**Tautomers, calculated (isolated molecules, 298.15 K, from a machine-learned potential, ±2 kJ/mol)**

tautomer A,tautomer B,ΔH (A to B) (kJ/mol),ΔG (A to B) (kJ/mol),B at equilibrium (%)
CC(=O)Oc1cc(Br)on1,C=C(O)Oc1cc(Br)on1,96,100,<1
CC(=O)Nc1cc(C2CC2)ccn1,C=C(O)NC1=CC(=C2CC2)C=CN1,251,248,<1
CC(=O)Nc1cc(C2CC2)ccn1,C=C(O)N=c1cc(C2CC2)cc[nH]1,145,149,<1
CC(=O)Nc1cc(C2CC2)ccn1,CC(=O)N=c1cc(C2CC2)cc[nH]1,34,37,<1
CC(=O)Nc1cc(C2CC2)ccn1,CC(O)=Nc1cc(C2CC2)ccn1,26,30,<1